# Bond lengths and angles, computed (isolated molecules, atoms numbered as in the SMILES, hydrogens last)

## C=C(C)CC(OC)(OC)c1ccc(F)cc1

| bond | length (Å) |
| --- | --- |
| C1=C2 | 1.335 |
| C2-C3 | 1.501 |
| C2-C4 | 1.505 |
| C4-C5 | 1.538 |
| C5-O6 | 1.409 |
| O6-C7 | 1.418 |
| C5-O8 | 1.412 |
| O8-C9 | 1.420 |
| C5-C10 | 1.517 |
| C10:C11 | 1.394 |
| C11:C12 | 1.388 |
| C12:C13 | 1.384 |
| C13-F14 | 1.344 |
| C13:C15 | 1.381 |
| C15:C16 | 1.392 |
| C16:C10 | 1.391 |
| C1-H17 | 1.082 |
| C1-H18 | 1.082 |
| C3-H19 | 1.090 |
| C3-H20 | 1.088 |
| C3-H21 | 1.092 |
| C4-H22 | 1.089 |
| C4-H23 | 1.092 |
| C7-H24 | 1.091 |
| C7-H25 | 1.086 |
| C7-H26 | 1.090 |
| C9-H27 | 1.086 |
| C9-H28 | 1.091 |
| C9-H29 | 1.090 |
| C11-H30 | 1.082 |
| C12-H31 | 1.080 |
| C15-H32 | 1.080 |
| C16-H33 | 1.079 |

| angle | value (degrees) |
| --- | --- |
| C1-C2-C3 | 121.5 |
| C1-C2-C4 | 120.5 |
| C3-C2-C4 | 118.0 |
| C2-C4-C5 | 115.1 |
| C4-C5-O6 | 113.5 |
| C4-C5-O8 | 103.9 |
| C4-C5-C10 | 110.7 |
| O6-C5-O8 | 110.9 |
| O6-C5-C10 | 106.6 |
| O8-C5-C10 | 111.4 |
| C5-O6-C7 | 115.3 |
| C5-O8-C9 | 114.5 |
| C5-C10-C11 | 118.6 |
| C5-C10-C16 | 122.2 |

## O=C(Nc1ccccn1)c1cccc(S(=O)(=O)c2cncnc2)c1

| bond | length (Å) |
| --- | --- |
| O1=C2 | 1.217 |
| C2-N3 | 1.364 |
| N3-C4 | 1.401 |
| C4:C5 | 1.396 |
| C5:C6 | 1.386 |
| C6:C7 | 1.389 |
| C7:C8 | 1.387 |
| C8:N9 | 1.334 |
| C2-C10 | 1.500 |
| C10:C11 | 1.395 |
| C11:C12 | 1.389 |
| C12:C13 | 1.390 |
| C13:C14 | 1.390 |
| C14-S15 | 1.763 |
| S15=O16 | 1.431 |
| S15=O17 | 1.431 |
| S15-C18 | 1.762 |
| C18:C19 | 1.389 |
| C19:N20 | 1.332 |
| N20:C21 | 1.334 |
| C21:N22 | 1.334 |
| N22:C23 | 1.332 |
| C14:C24 | 1.391 |
| N9:C4 | 1.332 |
| C24:C10 | 1.392 |
| C23:C18 | 1.389 |
| N3-H25 | 1.007 |
| C5-H26 | 1.076 |
| C6-H27 | 1.081 |
| C7-H28 | 1.079 |
| C8-H29 | 1.082 |
| C11-H30 | 1.080 |
| C12-H31 | 1.080 |
| C13-H32 | 1.081 |
| C19-H33 | 1.082 |
| C21-H34 | 1.081 |
| C23-H35 | 1.082 |
| C24-H36 | 1.082 |

| angle | value (degrees) |
| --- | --- |
| O1-C2-N3 | 124.3 |
| O1-C2-C10 | 120.8 |
| N3-C2-C10 | 114.9 |
| C2-N3-C4 | 128.2 |
| N3-C4-C5 | 123.8 |
| N3-C4-N9 | 112.3 |
| C5-C4-N9 | 124.0 |
| C4-C5-C6 | 117.2 |
| C5-C6-C7 | 119.9 |
| C6-C7-C8 | 118.0 |
| C7-C8-N9 | 123.5 |
| C8-N9-C4 | 117.6 |
| C2-C10-C11 | 117.1 |
| C2-C10-C24 | 123.3 |

## CC(=O)c1cc(N)no1

| bond | length (Å) |
| --- | --- |
| C1-C2 | 1.500 |
| C2=O3 | 1.212 |
| C2-C4 | 1.482 |
| C4:C5 | 1.355 |
| C5:C6 | 1.422 |
| C6-N7 | 1.380 |
| C6:N8 | 1.314 |
| N8:O9 | 1.395 |
| O9:C4 | 1.344 |
| C1-H10 | 1.089 |
| C1-H11 | 1.085 |
| C1-H12 | 1.089 |
| C5-H13 | 1.074 |
| N7-H14 | 1.005 |
| N7-H15 | 1.007 |

| angle | value (degrees) |
| --- | --- |
| C1-C2-O3 | 123.7 |
| C1-C2-C4 | 117.2 |
| O3-C2-C4 | 119.1 |
| C2-C4-C5 | 131.2 |
| C2-C4-O9 | 118.1 |
| C5-C4-O9 | 110.7 |
| C4-C5-C6 | 103.2 |
| C5-C6-N7 | 127.1 |
| C5-C6-N8 | 111.9 |
| N7-C6-N8 | 120.9 |
| C6-N8-O9 | 105.6 |
| N8-O9-C4 | 108.6 |